A distorted molecule, calculated positions (Å), relaxed positions (Å), forces (eV/Å, ±0.009) and work on the way back, half of force times distance (eV). Atoms in the order of the SMILES, hydrogens last

## Clc1ccc([C@@H]2COO2)cc1

atom x y z x0 y0 z0 Fx Fy Fz work
Cl1 -2.560 3.438 0.855 -2.488 3.435 0.844 0.868 -0.468 -0.114 0.033
C2 -1.569 2.031 0.486 -1.569 2.033 0.422 -1.010 -0.763 -1.595 0.050
C3 -0.209 2.039 0.190 -0.201 2.155 0.204 -0.332 5.009 2.762 0.309
C4 0.555 0.887 -0.019 0.533 1.027 -0.132 -0.459 6.979 0.168 0.484
C5 0.013 -0.219 -0.294 -0.091 -0.215 -0.258 -7.222 -4.937 0.979 0.383
C6 0.767 -1.405 -0.599 0.708 -1.429 -0.585 -5.944 -0.091 3.664 0.202
C7 1.852 -1.658 0.256 1.814 -1.878 0.352 -5.337 -8.062 12.348 1.581
O8 2.632 -1.997 -0.620 2.710 -1.965 -0.776 7.783 -1.984 -8.137 0.906
O9 1.731 -1.259 -1.424 1.728 -1.181 -1.590 4.837 2.797 -10.871 1.004
C10 -1.461 -0.354 0.021 -1.465 -0.310 -0.051 3.217 6.346 -1.141 0.174
C11 -2.283 0.834 0.164 -2.211 0.810 0.297 -0.781 -3.214 3.071 0.215
H12 0.319 3.197 0.352 0.274 3.120 0.296 -1.298 -3.711 -0.677 0.191
H13 1.335 1.281 -0.496 1.595 1.109 -0.319 4.557 0.131 -1.096 0.484
H14 0.108 -2.210 -0.835 0.065 -2.250 -0.904 -0.492 -1.014 -0.102 0.034
H15 1.773 -2.831 0.912 1.700 -2.836 0.851 -0.724 2.244 -0.691 0.042
H16 2.203 -1.262 1.082 2.133 -1.103 1.050 1.241 3.931 3.443 0.214
H17 -1.823 -1.254 -0.111 -1.959 -1.266 -0.164 -2.269 -4.325 -0.505 0.194
H18 -3.459 0.600 0.546 -3.276 0.742 0.460 3.364 1.132 -1.504 0.453

Sum of the work: 6.953 eV. Energy above the relaxed shape: 7.333 eV